Geometry, computed (gas phase, Å, at the energy minimum)

16
C6H6N2O2
H -1.994 1.354 -0.148
O 0.394 2.295 -0.563
C -0.679 -0.246 0.394
H -1.894 -1.802 1.255
H 2.252 -1.132 -1.019
N -0.202 -2.622 0.481
C -0.972 -1.572 0.737
C 0.999 1.265 -0.712
H -2.496 0.421 1.274
C 0.530 -0.073 -0.267
N 0.957 -2.444 -0.153
C 1.304 -1.214 -0.510
H 2.415 2.119 -1.566
C -1.644 0.842 0.745
H -1.171 1.597 1.369
O 2.201 1.211 -1.315
SMILES: Cc1cnncc1C(=O)O

17
C6H7N3O
C 0.625 0.157 -0.709
H 2.040 1.748 -0.765
N -0.724 0.692 1.891
H 1.682 1.146 0.866
C 1.257 1.372 -0.111
N -0.402 -2.084 -2.020
H -1.832 -0.983 1.486
H 0.516 2.153 0.050
C -1.049 -0.304 1.157
H -1.179 1.476 3.515
C -0.405 -0.576 -0.125
H 1.860 0.193 -2.469
N 0.583 -1.385 -2.583
H -1.667 -2.296 -0.441
O -1.499 0.700 3.049
C -0.867 -1.687 -0.844
C 1.062 -0.321 -1.948
SMILES: Cc1cnncc1/C=N/O

17
C6H7N3O
O 2.108 -0.611 0.968
H 0.921 -1.853 -1.725
H 1.210 1.754 0.820
N 2.107 -1.297 -0.245
N -2.757 0.227 0.557
N -2.611 -1.061 0.239
C 0.956 -1.288 -0.802
H -1.919 2.074 0.699
H -1.375 -2.535 -0.424
C -0.289 -0.673 -0.302
C -0.437 0.668 0.011
H 3.006 -0.747 1.278
C 0.648 1.690 -0.110
H 0.223 2.668 -0.329
H 1.352 1.425 -0.897
C -1.425 -1.482 -0.179
C -1.717 1.042 0.440
SMILES: Cc1cnncc1/C=N\O

32
C13H12F2N4O
C 1.865 -3.771 0.814
O 2.279 0.438 0.939
N -3.349 2.418 -0.925
H 2.296 2.659 1.121
F 1.505 3.634 -0.441
N -3.073 2.662 0.356
C -0.660 -2.676 0.539
C 1.095 0.564 0.713
C 1.335 2.963 0.728
C -0.503 -4.053 0.558
H -0.774 -0.199 0.520
H -1.660 2.688 1.839
H 0.220 0.236 -2.120
H 2.581 -1.742 0.899
F 0.735 3.844 1.565
C -2.381 1.997 -1.733
C 0.451 -1.838 0.658
C -1.055 1.771 -1.350
H -1.371 -4.689 0.467
C 1.725 -2.386 0.798
C -0.024 1.281 -2.317
H 2.854 -4.191 0.923
H -2.685 1.833 -2.759
N 0.511 1.831 0.537
H 0.891 -5.682 0.711
C 0.765 -4.610 0.695
H 0.893 1.859 -2.226
C -0.787 2.023 -0.015
H -0.393 1.358 -3.337
C -1.832 2.474 0.793
H -1.648 -2.245 0.433
N 0.194 -0.453 0.616
SMILES: Cc1cnncc1N(C(=O)Nc1ccccc1)C(F)F

37
C13H21N3
C -4.440 -0.454 -0.956
H 2.888 3.269 0.505
C 0.150 -1.646 -0.031
H 3.903 0.409 -1.721
H 2.528 1.482 -1.630
N -2.986 -0.598 -2.711
C 3.071 0.707 -1.082
H 1.546 0.013 1.782
N -1.246 -1.598 0.356
H 0.238 -2.242 -0.941
C -2.231 -1.149 -0.483
N -4.208 -0.321 -2.263
C 1.232 1.974 0.898
C 0.821 -0.284 -0.233
H 0.206 0.293 -0.933
H -1.082 -1.187 -2.325
H 0.681 -2.195 0.749
H 0.813 2.314 -0.052
H 3.053 2.352 1.981
H -3.245 -0.326 2.058
H -3.698 -2.010 1.795
C -2.041 -0.990 -1.866
C 3.630 1.268 0.226
C -3.858 -0.989 1.442
H -5.451 -0.214 -0.651
C 2.183 -0.520 -0.881
H -4.900 -0.732 1.614
H 3.838 0.426 0.893
C -3.512 -0.859 -0.007
H 0.743 2.571 1.669
H 2.740 -1.243 -0.273
H -0.134 0.449 1.527
C 2.730 2.280 0.940
H -1.433 -1.491 1.337
C 0.862 0.500 1.078
H 4.594 1.743 0.040
H 2.015 -1.001 -1.849
SMILES: Cc1cnncc1NCC1CCCCCC1